**Computed bond dissociation enthalpy by substituent (gas phase, 298.15 K, ±2 kJ/mol)**

| substituent | molecule | product | bond dissociation enthalpy (kJ/mol) |
| --- | --- | --- | --- |
| H | methylsulfonyloxybenzene (CS(=O)(=O)Oc1ccccc1) | CS(=O)(=O)Oc1[c]cccc1 + [H] | 479.7 |
| acetamido | CC(=O)Nc1ccc(OS(C)(=O)=O)cc1 | CC(=O)Nc1c[c]c(OS(C)(=O)=O)cc1 + [H] | 479.0 |
| hydroxy | CS(=O)(=O)Oc1ccc(O)cc1 | CS(=O)(=O)Oc1[c]cc(O)cc1 + [H] | 483.8 |
| acetyl | CC(=O)c1ccc(OS(C)(=O)=O)cc1 | CC(=O)c1c[c]c(OS(C)(=O)=O)cc1 + [H] | 479.3 |
| cyclopropyl | CS(=O)(=O)Oc1ccc(C2CC2)cc1 | CS(=O)(=O)Oc1[c]cc(C2CC2)cc1 + [H] | 482.2 |
| bromo | CS(=O)(=O)Oc1ccc(Br)cc1 | CS(=O)(=O)Oc1[c]cc(Br)cc1 + [H] | 484.0 |
| dimethylamino | CN(C)c1ccc(OS(C)(=O)=O)cc1 | CN(C)c1c[c]c(OS(C)(=O)=O)cc1 + [H] | 477.4 |
| formyl | CS(=O)(=O)Oc1ccc(C=O)cc1 | CS(=O)(=O)Oc1[c]cc(C=O)cc1 + [H] | 479.9 |